Heats of reaction (calculated, gas phase, 298.15 K, from a machine-learned potential, ±0.04 eV)

reaction: type | ΔH (eV) | Gibbs energy of reaction (eV)
CC(=O)Nc1nc2ccc(N)cc2[nH]1 + nitric acid, O[N+](=O)[O-] = CC(=O)Nc1nc2cc([N+](=O)[O-])c(N)cc2[nH]1 + water, O: nitration of the aromatic ring with nitric acid | -1.395 | -1.311
CC(=O)Nc1nc2ccc(N)cc2[nH]1 + chlorine, ClCl = CC(=O)Nc1nc2c(Cl)cc(N)cc2[nH]1 + hydrogen chloride, Cl: chlorination of the aromatic ring | -1.245 | -1.223
CC(=O)Nc1nc2ccc(N)cc2[nH]1 + methane, C = ethane, CC + Nc1ccc2nc(NC=O)[nH]c2c1: exchange of groups with methane | 0.411 | 0.405
CC(=O)Nc1nc2ccc(N)cc2[nH]1 + chlorine, ClCl = CC(=O)Nc1nc2cc(Cl)c(N)cc2[nH]1 + hydrogen chloride, Cl: chlorination of the aromatic ring | -1.303 | -1.268
CC(=O)Nc1nc2ccc(N)cc2[nH]1 + nitric acid, O[N+](=O)[O-] = CC(=O)Nc1nc2ccc(N)c([N+](=O)[O-])c2[nH]1 + water, O: nitration of the aromatic ring with nitric acid | -1.497 | -1.414
CC(=O)Nc1nc2ccc(N)cc2[nH]1 + chlorine, ClCl = Nc1ccc2nc(NC(=O)CCl)[nH]c2c1 + hydrogen chloride, Cl: chlorination of a saturated carbon | -1.115 | -1.062
CC(=O)Nc1nc2ccc(N)cc2[nH]1 + water, O = acetic acid, CC(=O)O + Nc1ccc2nc(N)[nH]c2c1: hydrolysis of the C(=O)-N bond | 0.251 | 0.177
CC(=O)Nc1nc2ccc(OC(C)=O)cc2[nH]1 + water, O = CC(=O)Nc1nc2ccc(O)cc2[nH]1 + acetic acid, CC(=O)O: hydrolysis of the C(=O)-O bond | -0.065 | -0.124
CC(=O)Nc1nc2ccc(OC(C)=O)cc2[nH]1 + nitric acid, O[N+](=O)[O-] = CC(=O)Nc1nc2ccc(OC(C)=O)c([N+](=O)[O-])c2[nH]1 + water, O: nitration of the aromatic ring with nitric acid | -1.229 | -1.127
CC(=O)Nc1nc2ccc(OC(C)=O)cc2[nH]1 + methane, C = ethane, CC + CC(=O)Nc1nc2ccc(OC=O)cc2[nH]1: exchange of groups with methane | 0.436 | 0.427
CC(=O)Nc1nc2ccc(OC(C)=O)cc2[nH]1 + nitric acid, O[N+](=O)[O-] = CC(=O)Nc1nc2c([N+](=O)[O-])cc(OC(C)=O)cc2[nH]1 + water, O: nitration of the aromatic ring with nitric acid | -1.139 | -1.073
CC(=O)Nc1nc2ccc(OC(C)=O)cc2[nH]1 + chlorine, ClCl = CC(=O)Oc1ccc2nc(NC(=O)CCl)[nH]c2c1 + hydrogen chloride, Cl: chlorination of a saturated carbon | -1.109 | -1.051
CC(=O)Nc1nc2ccc(OC(C)=O)cc2[nH]1 + chlorine, ClCl = CC(=O)Nc1nc2ccc(OC(=O)CCl)cc2[nH]1 + hydrogen chloride, Cl: chlorination of a saturated carbon | -0.995 | -0.949
CC(=O)Nc1nc2ccc(OC(C)=O)cc2[nH]1 + chlorine, ClCl = CC(=O)Nc1nc2ccc(OC(C)=O)c(Cl)c2[nH]1 + hydrogen chloride, Cl: chlorination of the aromatic ring | -1.236 | -1.205
CC(=O)Nc1nc2ccc(OC(C)=O)cc2[nH]1 + chlorine, ClCl = CC(=O)Nc1nc2cc(Cl)c(OC(C)=O)cc2[nH]1 + hydrogen chloride, Cl: chlorination of the aromatic ring | -1.220 | -1.187
CC(=O)Nc1nc2ccc(S(C)(=O)=O)cc2[nH]1 + chlorine, ClCl = CS(=O)(=O)c1ccc2nc(NC(=O)CCl)[nH]c2c1 + hydrogen chloride, Cl: chlorination of a saturated carbon | -1.097 | -1.041
CC(=O)Nc1nc2ccc(S(C)(=O)=O)cc2[nH]1 + chlorine, ClCl = CC(=O)Nc1nc2ccc(S(=O)(=O)CCl)cc2[nH]1 + hydrogen chloride, Cl: chlorination of a saturated carbon | -1.021 | -0.983
CC(=O)Nc1nc2ccc(S(C)(=O)=O)cc2[nH]1 + chlorine, ClCl = CC(=O)Nc1nc2cc(Cl)c(S(C)(=O)=O)cc2[nH]1 + hydrogen chloride, Cl: chlorination of the aromatic ring | -1.086 | -1.050
CC(=O)Nc1nc2ccc(S(C)(=O)=O)cc2[nH]1 + chlorine, ClCl = CC(=O)Nc1nc2ccc(S(C)(=O)=O)c(Cl)c2[nH]1 + hydrogen chloride, Cl: chlorination of the aromatic ring | -1.105 | -1.069
CC(=O)Nc1nc2ccc(S(C)(=O)=O)cc2[nH]1 + methane, C = ethane, CC + CS(=O)(=O)c1ccc2nc(NC=O)[nH]c2c1: exchange of groups with methane | 0.431 | 0.422
CC(=O)Nc1nc2ccc(S(C)(=O)=O)cc2[nH]1 + water, O = acetic acid, CC(=O)O + CS(=O)(=O)c1ccc2nc(N)[nH]c2c1: hydrolysis of the C(=O)-N bond | 0.216 | 0.136
CC(=O)Nc1nc2ccc(S(C)(=O)=O)cc2[nH]1 + nitric acid, O[N+](=O)[O-] = CC(=O)Nc1nc2ccc(S(C)(=O)=O)c([N+](=O)[O-])c2[nH]1 + water, O: nitration of the aromatic ring with nitric acid | -0.987 | -0.901
CC(=O)Nc1nc2ccc(S(C)(=O)=O)cc2[nH]1 + nitric acid, O[N+](=O)[O-] = CC(=O)Nc1nc2c([N+](=O)[O-])cc(S(C)(=O)=O)cc2[nH]1 + water, O: nitration of the aromatic ring with nitric acid | -1.072 | -1.010
CC(=O)Nc1nc2ccc(S)cc2[nH]1 + chlorine, ClCl = CC(=O)Nc1nc2ccc(S)c(Cl)c2[nH]1 + hydrogen chloride, Cl: chlorination of the aromatic ring | -1.277 | -1.248
CC(=O)Nc1nc2ccc(S)cc2[nH]1 + water, O = acetic acid, CC(=O)O + Nc1nc2ccc(S)cc2[nH]1: hydrolysis of the C(=O)-N bond | 0.232 | 0.155
CC(=O)Nc1nc2ccc(S)cc2[nH]1 + methane, C = ethane, CC + O=CNc1nc2ccc(S)cc2[nH]1: exchange of groups with methane | 0.420 | 0.410
CC(=O)Nc1nc2ccc(S)cc2[nH]1 + nitric acid, O[N+](=O)[O-] = CC(=O)Nc1nc2c([N+](=O)[O-])cc(S)cc2[nH]1 + water, O: nitration of the aromatic ring with nitric acid | -1.136 | -1.072
CC(=O)Nc1nc2ccc(S)cc2[nH]1 + nitric acid, O[N+](=O)[O-] = CC(=O)Nc1nc2cc([N+](=O)[O-])c(S)cc2[nH]1 + water, O: nitration of the aromatic ring with nitric acid | -1.202 | -1.104
CC(=O)Nc1nc2ccc(S)cc2[nH]1 + chlorine, ClCl = O=C(CCl)Nc1nc2ccc(S)cc2[nH]1 + hydrogen chloride, Cl: chlorination of a saturated carbon | -1.107 | -1.052
CC(=O)Nc1nc2ccc(S)cc2[nH]1 + chlorine, ClCl = CC(=O)Nc1nc2cc(Cl)c(S)cc2[nH]1 + hydrogen chloride, Cl: chlorination of the aromatic ring | -1.242 | -1.214
CC(=O)Nc1nc2ccc([N+](=O)[O-])cc2[nH]1 + chlorine, ClCl = O=C(CCl)Nc1nc2ccc([N+](=O)[O-])cc2[nH]1 + hydrogen chloride, Cl: chlorination of a saturated carbon | -1.096 | -1.041
CC(=O)Nc1nc2ccc([N+](=O)[O-])cc2[nH]1 + chlorine, ClCl = CC(=O)Nc1nc2ccc([N+](=O)[O-])c(Cl)c2[nH]1 + hydrogen chloride, Cl: chlorination of the aromatic ring | -0.968 | -0.944
CC(=O)Nc1nc2ccc([N+](=O)[O-])cc2[nH]1 + 3 hydrogen, [H][H] = CC(=O)Nc1nc2ccc(N)cc2[nH]1 + 2 water, O: reduction of the nitro group with hydrogen | -4.620 | -4.491
CC(=O)Nc1nc2ccc([N+](=O)[O-])cc2[nH]1 + nitric acid, O[N+](=O)[O-] = CC(=O)Nc1nc2c([N+](=O)[O-])cc([N+](=O)[O-])cc2[nH]1 + water, O: nitration of the aromatic ring with nitric acid | -1.046 | -0.985
CC(=O)Nc1nc2ccc([N+](=O)[O-])cc2[nH]1 + methane, C = ethane, CC + O=CNc1nc2ccc([N+](=O)[O-])cc2[nH]1: exchange of groups with methane | 0.432 | 0.423
CC(=O)Nc1nc2ccc([N+](=O)[O-])cc2[nH]1 + nitric acid, O[N+](=O)[O-] = CC(=O)Nc1nc2ccc([N+](=O)[O-])c([N+](=O)[O-])c2[nH]1 + water, O: nitration of the aromatic ring with nitric acid | -0.843 | -0.770
CC(=O)Nc1nc2ccc([N+](=O)[O-])cc2[nH]1 + water, O = acetic acid, CC(=O)O + Nc1nc2ccc([N+](=O)[O-])cc2[nH]1: hydrolysis of the C(=O)-N bond | 0.213 | 0.135
CC(=O)Nc1nc2ccc([N+](=O)[O-])cc2[nH]1 + chlorine, ClCl = CC(=O)Nc1nc2cc(Cl)c([N+](=O)[O-])cc2[nH]1 + hydrogen chloride, Cl: chlorination of the aromatic ring | -0.918 | -0.897
CC(=O)Oc1ccc2nc(C(C)(C)C)[nH]c2c1 + nitric acid, O[N+](=O)[O-] = CC(=O)Oc1ccc2nc(C(C)(C)C)[nH]c2c1[N+](=O)[O-] + water, O: nitration of the aromatic ring with nitric acid | -1.315 | -1.204
CC(=O)Oc1ccc2nc(C(C)(C)C)[nH]c2c1 + chlorine, ClCl = CC(=O)Oc1ccc2nc(C(C)(C)CCl)[nH]c2c1 + hydrogen chloride, Cl: chlorination of a saturated carbon | -1.264 | -1.222
CC(=O)Oc1ccc2nc(C(C)(C)C)[nH]c2c1 + chlorine, ClCl = CC(=O)Oc1ccc2nc(C(C)(C)C)[nH]c2c1Cl + hydrogen chloride, Cl: chlorination of the aromatic ring | -1.265 | -1.226
CC(=O)Oc1ccc2nc(C(C)(C)C)[nH]c2c1 + nitric acid, O[N+](=O)[O-] = CC(=O)Oc1cc([N+](=O)[O-])c2nc(C(C)(C)C)[nH]c2c1 + water, O: nitration of the aromatic ring with nitric acid | -1.131 | -1.059
CC(=O)Oc1ccc2nc(C(C)(C)C)[nH]c2c1 + chlorine, ClCl = CC(C)(C)c1nc2ccc(OC(=O)CCl)cc2[nH]1 + hydrogen chloride, Cl: chlorination of a saturated carbon | -0.983 | -0.924
CC(=O)Oc1ccc2nc(C(C)(C)C)[nH]c2c1 + chlorine, ClCl = CC(=O)Oc1cc2[nH]c(C(C)(C)C)nc2cc1Cl + hydrogen chloride, Cl: chlorination of the aromatic ring | -1.215 | -1.181
CC(=O)Oc1ccc2nc(C(C)(C)C)[nH]c2c1 + methane, C = ethane, CC + CC(C)(C)c1nc2ccc(OC=O)cc2[nH]1: exchange of groups with methane | 0.436 | 0.425
CC(=O)Oc1ccc2nc(C(C)(C)C)[nH]c2c1 + water, O = acetic acid, CC(=O)O + CC(C)(C)c1nc2ccc(O)cc2[nH]1: hydrolysis of the C(=O)-O bond | -0.068 | -0.128
CC(=O)Oc1ccc2nc(C(C)=O)[nH]c2c1 + water, O = CC(=O)Oc1ccc2nc(C(C)(O)O)[nH]c2c1: hydration of the carbonyl group | -0.114 | 0.411
CC(=O)Oc1ccc2nc(C(C)=O)[nH]c2c1 + chlorine, ClCl = CC(=O)Oc1ccc2nc(C(=O)CCl)[nH]c2c1 + hydrogen chloride, Cl: chlorination of a saturated carbon | -1.023 | -0.980
CC(=O)Oc1ccc2nc(C(C)=O)[nH]c2c1 + chlorine, ClCl = CC(=O)Oc1ccc2nc(C(C)=O)[nH]c2c1Cl + hydrogen chloride, Cl: chlorination of the aromatic ring | -1.225 | -1.195
CC(=O)Oc1ccc2nc(C(C)=O)[nH]c2c1 + hydrogen, [H][H] = CC(=O)Oc1ccc2nc(C(C)O)[nH]c2c1: hydrogenation of the C=O bond | -0.515 | -0.124
CC(=O)Oc1ccc2nc(C(C)=O)[nH]c2c1 + methane, C = CC(=O)Oc1ccc2nc(C)[nH]c2c1 + acetaldehyde, CC=O: exchange of groups with methane | 0.461 | 0.356
CC(=O)Oc1ccc2nc(C(C)=O)[nH]c2c1 + chlorine, ClCl = CC(=O)Oc1cc(Cl)c2nc(C(C)=O)[nH]c2c1 + hydrogen chloride, Cl: chlorination of the aromatic ring | -1.201 | -1.176
CC(=O)Oc1ccc2nc(C(C)=O)[nH]c2c1 + methane, C = ethane, CC + CC(=O)Oc1ccc2nc(C=O)[nH]c2c1: exchange of groups with methane | 0.483 | 0.468
CC(=O)Oc1ccc2nc(C(C)=O)[nH]c2c1 + methanol, CO = COC(C)(O)c1nc2ccc(OC(C)=O)cc2[nH]1: addition of methanol to the carbonyl group | -0.324 | 0.274
CC(=O)Oc1ccc2nc(C(C)C)[nH]c2c1 + nitric acid, O[N+](=O)[O-] = CC(=O)Oc1ccc2nc(C(C)C)[nH]c2c1[N+](=O)[O-] + water, O: nitration of the aromatic ring with nitric acid | -1.313 | -1.205
CC(=O)Oc1ccc2nc(C(C)C)[nH]c2c1 + chlorine, ClCl = CC(=O)Oc1cc2[nH]c(C(C)C)nc2cc1Cl + hydrogen chloride, Cl: chlorination of the aromatic ring | -1.216 | -1.186
CC(=O)Oc1ccc2nc(C(C)C)[nH]c2c1 + water, O = acetic acid, CC(=O)O + CC(C)c1nc2ccc(O)cc2[nH]1: hydrolysis of the C(=O)-O bond | -0.067 | -0.126
CC(=O)Oc1ccc2nc(C(C)C)[nH]c2c1 + chlorine, ClCl = CC(=O)Oc1ccc2nc(C(C)C)[nH]c2c1Cl + hydrogen chloride, Cl: chlorination of the aromatic ring | -1.260 | -1.230
CC(=O)Oc1ccc2nc(C(C)C)[nH]c2c1 + methane, C = ethane, CC + CC(C)c1nc2ccc(OC=O)cc2[nH]1: exchange of groups with methane | 0.435 | 0.425
CC(=O)Oc1ccc2nc(C(C)C)[nH]c2c1 + chlorine, ClCl = CC(=O)Oc1ccc2nc(C(C)(C)Cl)[nH]c2c1 + hydrogen chloride, Cl: chlorination of a saturated carbon | -1.408 | -1.357
CC(=O)Oc1ccc2nc(C(C)C)[nH]c2c1 + nitric acid, O[N+](=O)[O-] = CC(=O)Oc1cc([N+](=O)[O-])c2nc(C(C)C)[nH]c2c1 + water, O: nitration of the aromatic ring with nitric acid | -1.125 | -1.060
CC(=O)Oc1ccc2nc(C(C)C)[nH]c2c1 + chlorine, ClCl = CC(C)c1nc2ccc(OC(=O)CCl)cc2[nH]1 + hydrogen chloride, Cl: chlorination of a saturated carbon | -0.995 | -0.950
CC(=O)Oc1ccc2nc(C(F)(F)F)[nH]c2c1 + nitric acid, O[N+](=O)[O-] = CC(=O)Oc1cc([N+](=O)[O-])c2nc(C(F)(F)F)[nH]c2c1 + water, O: nitration of the aromatic ring with nitric acid | -1.029 | -0.963
CC(=O)Oc1ccc2nc(C(F)(F)F)[nH]c2c1 + nitric acid, O[N+](=O)[O-] = CC(=O)Oc1ccc2nc(C(F)(F)F)[nH]c2c1[N+](=O)[O-] + water, O: nitration of the aromatic ring with nitric acid | -1.222 | -1.115
CC(=O)Oc1ccc2nc(C(F)(F)F)[nH]c2c1 + methane, C = CC(=O)Oc1ccc2nc(C)[nH]c2c1 + fluoroform, FC(F)F: exchange of groups with methane | -0.067 | -0.168
CC(=O)Oc1ccc2nc(C(F)(F)F)[nH]c2c1 + chlorine, ClCl = O=C(CCl)Oc1ccc2nc(C(F)(F)F)[nH]c2c1 + hydrogen chloride, Cl: chlorination of a saturated carbon | -0.977 | -0.931
CC(=O)Oc1ccc2nc(C(F)(F)F)[nH]c2c1 + water, O = acetic acid, CC(=O)O + Oc1ccc2nc(C(F)(F)F)[nH]c2c1: hydrolysis of the C(=O)-O bond | -0.088 | -0.147
CC(=O)Oc1ccc2nc(C(F)(F)F)[nH]c2c1 + chlorine, ClCl = CC(=O)Oc1cc2[nH]c(C(F)(F)F)nc2cc1Cl + hydrogen chloride, Cl: chlorination of the aromatic ring | -1.186 | -1.154
CC(=O)Oc1ccc2nc(C(F)(F)F)[nH]c2c1 + chlorine, ClCl = CC(=O)Oc1cc(Cl)c2nc(C(F)(F)F)[nH]c2c1 + hydrogen chloride, Cl: chlorination of the aromatic ring | -1.181 | -1.154
CC(=O)Oc1ccc2nc(C)[nH]c2c1 + chlorine, ClCl = CC(=O)Oc1cc2[nH]c(C)nc2cc1Cl + hydrogen chloride, Cl: chlorination of the aromatic ring | -1.213 | -1.184
CC(=O)Oc1ccc2nc(C)[nH]c2c1 + chlorine, ClCl = CC(=O)Oc1ccc2nc(C)[nH]c2c1Cl + hydrogen chloride, Cl: chlorination of the aromatic ring | -1.258 | -1.233
CC(=O)Oc1ccc2nc(C)[nH]c2c1 + water, O = acetic acid, CC(=O)O + Cc1nc2ccc(O)cc2[nH]1: hydrolysis of the C(=O)-O bond | -0.069 | -0.124
CC(=O)Oc1ccc2nc(C)[nH]c2c1 + chlorine, ClCl = Cc1nc2ccc(OC(=O)CCl)cc2[nH]1 + hydrogen chloride, Cl: chlorination of a saturated carbon | -0.994 | -0.953
CC(=O)Oc1ccc2nc(C)[nH]c2c1 + chlorine, ClCl = CC(=O)Oc1ccc2nc(CCl)[nH]c2c1 + hydrogen chloride, Cl: chlorination of a saturated carbon | -1.124 | -1.084
CC(=O)Oc1ccc2nc(C)[nH]c2c1 + nitric acid, O[N+](=O)[O-] = CC(=O)Oc1cc2[nH]c(C)nc2cc1[N+](=O)[O-] + water, O: nitration of the aromatic ring with nitric acid | -1.180 | -1.093
CC(=O)Oc1ccc2nc(C)[nH]c2c1 + nitric acid, O[N+](=O)[O-] = CC(=O)Oc1cc([N+](=O)[O-])c2nc(C)[nH]c2c1 + water, O: nitration of the aromatic ring with nitric acid | -1.110 | -1.050
CC(=O)Oc1ccc2nc(C)[nH]c2c1 + methane, C = ethane, CC + Cc1nc2ccc(OC=O)cc2[nH]1: exchange of groups with methane | 0.436 | 0.427
CC(=O)Oc1ccc2nc(Cl)[nH]c2c1 + methane, C = ethane, CC + O=COc1ccc2nc(Cl)[nH]c2c1: exchange of groups with methane | 0.443 | 0.432
CC(=O)Oc1ccc2nc(Cl)[nH]c2c1 + chlorine, ClCl = CC(=O)Oc1cc(Cl)c2nc(Cl)[nH]c2c1 + hydrogen chloride, Cl: chlorination of the aromatic ring | -1.191 | -1.167
CC(=O)Oc1ccc2nc(Cl)[nH]c2c1 + nitric acid, O[N+](=O)[O-] = CC(=O)Oc1cc([N+](=O)[O-])c2nc(Cl)[nH]c2c1 + water, O: nitration of the aromatic ring with nitric acid | -1.058 | -0.994
CC(=O)Oc1ccc2nc(Cl)[nH]c2c1 + chlorine, ClCl = O=C(CCl)Oc1ccc2nc(Cl)[nH]c2c1 + hydrogen chloride, Cl: chlorination of a saturated carbon | -0.984 | -0.940
CC(=O)Oc1ccc2nc(Cl)[nH]c2c1 + nitric acid, O[N+](=O)[O-] = CC(=O)Oc1ccc2nc(Cl)[nH]c2c1[N+](=O)[O-] + water, O: nitration of the aromatic ring with nitric acid | -1.251 | -1.145
CC(=O)Oc1ccc2nc(Cl)[nH]c2c1 + water, O = acetic acid, CC(=O)O + Oc1ccc2nc(Cl)[nH]c2c1: hydrolysis of the C(=O)-O bond | -0.079 | -0.136
CC(=O)Oc1ccc2nc(Cl)[nH]c2c1 + chlorine, ClCl = CC(=O)Oc1cc2[nH]c(Cl)nc2cc1Cl + hydrogen chloride, Cl: chlorination of the aromatic ring | -1.195 | -1.166
CC(=O)Oc1ccc2nc(F)[nH]c2c1 + chlorine, ClCl = O=C(CCl)Oc1ccc2nc(F)[nH]c2c1 + hydrogen chloride, Cl: chlorination of a saturated carbon | -0.984 | -0.942
CC(=O)Oc1ccc2nc(F)[nH]c2c1 + methane, C = ethane, CC + O=COc1ccc2nc(F)[nH]c2c1: exchange of groups with methane | 0.443 | 0.433
CC(=O)Oc1ccc2nc(F)[nH]c2c1 + water, O = acetic acid, CC(=O)O + Oc1ccc2nc(F)[nH]c2c1: hydrolysis of the C(=O)-O bond | -0.074 | -0.130
CC(=O)Oc1ccc2nc(F)[nH]c2c1 + chlorine, ClCl = CC(=O)Oc1cc2[nH]c(F)nc2cc1Cl + hydrogen chloride, Cl: chlorination of the aromatic ring | -1.194 | -1.164
CC(=O)Oc1ccc2nc(F)[nH]c2c1 + nitric acid, O[N+](=O)[O-] = CC(=O)Oc1cc([N+](=O)[O-])c2nc(F)[nH]c2c1 + water, O: nitration of the aromatic ring with nitric acid | -1.060 | -0.997
CC(=O)Oc1ccc2nc(F)[nH]c2c1 + nitric acid, O[N+](=O)[O-] = CC(=O)Oc1cc2[nH]c(F)nc2cc1[N+](=O)[O-] + water, O: nitration of the aromatic ring with nitric acid | -1.130 | -1.039
CC(=O)Oc1ccc2nc(F)[nH]c2c1 + chlorine, ClCl = CC(=O)Oc1ccc2nc(F)[nH]c2c1Cl + hydrogen chloride, Cl: chlorination of the aromatic ring | -1.231 | -1.205